**Enthalpies of homolysis (calculated, gas phase, 298.15 K, from a machine-learned potential, ±2 kJ/mol)**

**CC(=O)c1c[nH]c2cc(C#N)ccc12**

bond	radicals formed	enthalpy of homolysis (kJ/mol)
C-C	methyl radical ([CH3]) + N#Cc1ccc2c([C]=O)c[nH]c2c1	356
C-C	acetyl radical (C[C]=O) + N#Cc1ccc2[c]c[nH]c2c1	450
C-C	CC(=O)c1c[nH]c2c[c]ccc12 + [C]#N	563
C-H	[CH2]C(=O)c1c[nH]c2cc(C#N)ccc12 + hydrogen atom ([H])	405
C-H	CC(=O)c1[c][nH]c2cc(C#N)ccc12 + hydrogen atom ([H])	498
N-H	CC(=O)C1=C[N]c2cc(C#N)ccc21 + hydrogen atom ([H])	399
C-H	CC(=O)c1c[nH]c2[c]c(C#N)ccc12 + hydrogen atom ([H])	483
C-H	CC(=O)c1c[nH]c2cc(C#N)[c]cc12 + hydrogen atom ([H])	480
C-H	CC(=O)c1c[nH]c2cc(C#N)c[c]c12 + hydrogen atom ([H])	477

**CC(=O)c1c[nH]c2cc(C(F)(F)F)ccc12**

bond	radicals formed	enthalpy of homolysis (kJ/mol)
C-C	methyl radical ([CH3]) + O=[C]c1c[nH]c2cc(C(F)(F)F)ccc12	355
C-C	acetyl radical (C[C]=O) + FC(F)(F)c1ccc2[c]c[nH]c2c1	450
C-C	CC(=O)c1c[nH]c2c[c]ccc12 + F[C](F)F	466
C-F	CC(=O)c1c[nH]c2cc([C](F)F)ccc12 + fluorine atom ([F])	500
C-H	[CH2]C(=O)c1c[nH]c2cc(C(F)(F)F)ccc12 + hydrogen atom ([H])	405
C-H	CC(=O)c1[c][nH]c2cc(C(F)(F)F)ccc12 + hydrogen atom ([H])	498
N-H	CC(=O)C1=C[N]c2cc(C(F)(F)F)ccc21 + hydrogen atom ([H])	400
C-H	CC(=O)c1c[nH]c2[c]c(C(F)(F)F)ccc12 + hydrogen atom ([H])	482
C-H	CC(=O)c1c[nH]c2cc(C(F)(F)F)[c]cc12 + hydrogen atom ([H])	478
C-H	CC(=O)c1c[nH]c2cc(C(F)(F)F)c[c]c12 + hydrogen atom ([H])	477

**CC(=O)c1c[nH]c2cc(C(N)=O)ccc12**

bond	radicals formed	enthalpy of homolysis (kJ/mol)
C-C	methyl radical ([CH3]) + NC(=O)c1ccc2c([C]=O)c[nH]c2c1	354
C-C	acetyl radical (C[C]=O) + NC(=O)c1ccc2[c]c[nH]c2c1	451
C-C	CC(=O)c1c[nH]c2c[c]ccc12 + N[C]=O	426
C-N	CC(=O)c1c[nH]c2cc([C]=O)ccc12 + amino radical ([NH2])	411
C-H	[CH2]C(=O)c1c[nH]c2cc(C(N)=O)ccc12 + hydrogen atom ([H])	404
C-H	CC(=O)c1[c][nH]c2cc(C(N)=O)ccc12 + hydrogen atom ([H])	497
N-H	CC(=O)C1=C[N]c2cc(C(N)=O)ccc21 + hydrogen atom ([H])	399
C-H	CC(=O)c1c[nH]c2[c]c(C(N)=O)ccc12 + hydrogen atom ([H])	474
N-H	CC(=O)c1c[nH]c2cc(C([NH])=O)ccc12 + hydrogen atom ([H])	463
C-H	CC(=O)c1c[nH]c2cc(C(N)=O)[c]cc12 + hydrogen atom ([H])	464
C-H	CC(=O)c1c[nH]c2cc(C(N)=O)c[c]c12 + hydrogen atom ([H])	476

**CC(=O)c1c[nH]c2cc(C)ccc12**

bond	radicals formed	enthalpy of homolysis (kJ/mol)
C-C	methyl radical ([CH3]) + Cc1ccc2c([C]=O)c[nH]c2c1	352
C-C	acetyl radical (C[C]=O) + Cc1ccc2[c]c[nH]c2c1	451
C-C	CC(=O)c1c[nH]c2c[c]ccc12 + methyl radical ([CH3])	432
C-H	[CH2]C(=O)c1c[nH]c2cc(C)ccc12 + hydrogen atom ([H])	404
C-H	CC(=O)c1[c][nH]c2cc(C)ccc12 + hydrogen atom ([H])	497
N-H	CC(=O)C1=C[N]c2cc(C)ccc21 + hydrogen atom ([H])	388
C-H	CC(=O)c1c[nH]c2[c]c(C)ccc12 + hydrogen atom ([H])	475
C-H	[CH2]c1ccc2c(C(C)=O)c[nH]c2c1 + hydrogen atom ([H])	372
C-H	CC(=O)c1c[nH]c2cc(C)[c]cc12 + hydrogen atom ([H])	472
C-H	CC(=O)c1c[nH]c2cc(C)c[c]c12 + hydrogen atom ([H])	473

**CC(=O)c1c[nH]c2cc(C3CC3)ccc12**

bond	radicals formed	enthalpy of homolysis (kJ/mol)
C-C	methyl radical ([CH3]) + O=[C]c1c[nH]c2cc(C3CC3)ccc12	352
C-C	acetyl radical (C[C]=O) + [c]1c[nH]c2cc(C3CC3)ccc12	451
C-C	CC(=O)c1c[nH]c2c[c]ccc12 + [CH]1CC1	471
C-H	[CH2]C(=O)c1c[nH]c2cc(C3CC3)ccc12 + hydrogen atom ([H])	404
C-H	CC(=O)c1[c][nH]c2cc(C3CC3)ccc12 + hydrogen atom ([H])	497
N-H	CC(=O)C1=C[N]c2cc(C3CC3)ccc21 + hydrogen atom ([H])	384
C-H	CC(=O)c1c[nH]c2[c]c(C3CC3)ccc12 + hydrogen atom ([H])	475
C-H	CC(=O)c1c[nH]c2cc([C]3CC3)ccc12 + hydrogen atom ([H])	406
C-H	CC(=O)c1c[nH]c2cc(C3[CH]C3)ccc12 + hydrogen atom ([H])	453
C-H	CC(=O)c1c[nH]c2cc(C3CC3)[c]cc12 + hydrogen atom ([H])	470
C-H	CC(=O)c1c[nH]c2cc(C3CC3)c[c]c12 + hydrogen atom ([H])	473

**CC(=O)c1c[nH]c2cc(C=O)ccc12**

bond	radicals formed	enthalpy of homolysis (kJ/mol)
C-C	methyl radical ([CH3]) + O=[C]c1c[nH]c2cc(C=O)ccc12	355
C-C	acetyl radical (C[C]=O) + O=Cc1ccc2[c]c[nH]c2c1	450
C-C	CC(=O)c1c[nH]c2c[c]ccc12 + formyl radical ([CH]=O)	421
C-H	[CH2]C(=O)c1c[nH]c2cc(C=O)ccc12 + hydrogen atom ([H])	407
C-H	CC(=O)c1[c][nH]c2cc(C=O)ccc12 + hydrogen atom ([H])	497
N-H	CC(=O)C1=C[N]c2cc(C=O)ccc21 + hydrogen atom ([H])	398
C-H	CC(=O)c1c[nH]c2[c]c(C=O)ccc12 + hydrogen atom ([H])	481
C-H	CC(=O)c1c[nH]c2cc([C]=O)ccc12 + hydrogen atom ([H])	382
C-H	CC(=O)c1c[nH]c2cc(C=O)[c]cc12 + hydrogen atom ([H])	475
C-H	CC(=O)c1c[nH]c2cc(C=O)c[c]c12 + hydrogen atom ([H])	476